Computed bond dissociation enthalpies of NCCC=C=CO (isolated molecules, 298.15 K, ±1.8 kJ/mol):

{"bond": "C-N", "radicals_formed": "[NH2] + [CH2]CC=C=CO", "bond_dissociation_enthalpy_kj_per_mol": 361.3}
{"bond": "C-C", "radicals_formed": "[CH2]N + [CH2]C=C=CO", "bond_dissociation_enthalpy_kj_per_mol": 289.4}
{"bond": "C-C", "radicals_formed": "[CH2]CN + [CH]=C=CO", "bond_dissociation_enthalpy_kj_per_mol": 323.0}
{"bond": "C-O", "radicals_formed": "[CH]=C=CCCN + [OH]", "bond_dissociation_enthalpy_kj_per_mol": 351.1}
{"bond": "N-H", "radicals_formed": "[NH]CCC=C=CO + [H]", "bond_dissociation_enthalpy_kj_per_mol": 418.1}
{"bond": "C-H", "radicals_formed": "N[CH]CC=C=CO + [H]", "bond_dissociation_enthalpy_kj_per_mol": 383.5}
{"bond": "C-H", "radicals_formed": "NC[CH]C=C=CO + [H]", "bond_dissociation_enthalpy_kj_per_mol": 361.2}
{"bond": "C-H", "radicals_formed": "NCC[C]=C=CO + [H]", "bond_dissociation_enthalpy_kj_per_mol": 354.7}
{"bond": "C-H", "radicals_formed": "NCCC=C=[C]O + [H]", "bond_dissociation_enthalpy_kj_per_mol": 404.1}
{"bond": "O-H", "radicals_formed": "NCCC=C=C[O] + [H]", "bond_dissociation_enthalpy_kj_per_mol": 351.2}